# Acidities (computed, isolated molecules, 298.15 K, machine-learned potential, ±0.5 kcal/mol)

## CC(=O)CN=CCO

| ion formed | atom | deprotonation enthalpy (kcal/mol) |
| --- | --- | --- |
| CC(=O)[CH-]N=CCO | C | 347.9 |
| [CH2-]C(=O)CN=CCO | C | 354.4 |
| CC(=O)CN=CC[O-] | O | 364.0 |

## C=COC(=O)CC(C)=O

| ion formed | atom | deprotonation enthalpy (kcal/mol) |
| --- | --- | --- |
| C=COC(=O)[CH-]C(C)=O | C | 335.0 |
| C=COC(=O)CC([CH2-])=O | C | 358.6 |

## NCC=CON=O

| ion formed | atom | deprotonation enthalpy (kcal/mol) |
| --- | --- | --- |
| [NH-]CC=CON=O | N | 386.9 |

## CC1CCCC(S)O1

| ion formed | atom | deprotonation enthalpy (kcal/mol) |
| --- | --- | --- |
| CC1CCCC([S-])O1 | S | 348.6 |